# Bond dissociation enthalpies (computed, isolated molecules, 298.15 K, some bonds left out, machine-learned potential, ±0.6 kcal/mol)

## C=CC1CC(C#N)OC1=O

| bond | radicals formed | bond dissociation enthalpy (kcal/mol) |
| --- | --- | --- |
| C-C | C=CC1C[CH]OC1=O + [C]#N | 112.9 |
| C-H | [CH]=CC1CC(C#N)OC1=O + [H] | 111.0 |
| C-H | C=[C]C1CC(C#N)OC1=O + [H] | 109.1 |
| C-H | C=CC1[CH]C(C#N)OC1=O + [H] | 101.6 |
| C-C | [CH]=C + N#CC1C[CH]C(=O)O1 | 95.8 |
| C-H | C=CC1C[C](C#N)OC1=O + [H] | 89.0 |
| C-H | C=C[C]1CC(C#N)OC1=O + [H] | 80.4 |

## CC(=O)Nc1ccc([N+](=O)[O-])cn1

| bond | radicals formed | bond dissociation enthalpy (kcal/mol) |
| --- | --- | --- |
| C-H | CC(=O)Nc1c[c]c([N+](=O)[O-])cn1 + [H] | 115.5 |
| C-H | CC(=O)Nc1[c]cc([N+](=O)[O-])cn1 + [H] | 114.6 |
| C-N | CC([NH])=O + O=[N+]([O-])c1cc[c]nc1 | 112.8 |
| C-H | CC(=O)Nc1ccc([N+](=O)[O-])[c]n1 + [H] | 110.0 |
| N-H | CC(=O)[N]c1ccc([N+](=O)[O-])cn1 + [H] | 107.1 |
| C-H | [CH2]C(=O)Nc1ccc([N+](=O)[O-])cn1 + [H] | 98.0 |
| C-C | [CH3] + O=[C]Nc1ccc([N+](=O)[O-])cn1 | 89.8 |
| C-N | C[C]=O + [NH]c1ccc([N+](=O)[O-])cn1 | 89.0 |
| C-N | CC(=O)Nc1cc[c]cn1 + O=[N+][O-] | 73.8 |

## COC(=O)c1cccc(NC(=O)c2cccnn2)c1

| bond | radicals formed | bond dissociation enthalpy (kcal/mol) |
| --- | --- | --- |
| C-N | COC(=O)c1c[c]ccc1 + [NH]C(=O)c1cccnn1 | 116.3 |
| C-H | COC(=O)c1[c]c(NC(=O)c2cccnn2)ccc1 + [H] | 114.6 |
| C-H | COC(=O)c1[c]ccc(NC(=O)c2cccnn2)c1 + [H] | 114.4 |
| C-H | COC(=O)c1cccc(NC(=O)c2[c]ccnn2)c1 + [H] | 114.4 |
| C-H | COC(=O)c1cc[c]c(NC(=O)c2cccnn2)c1 + [H] | 113.7 |
| C-H | COC(=O)c1c[c]cc(NC(=O)c2cccnn2)c1 + [H] | 112.9 |
| C-H | COC(=O)c1cccc(NC(=O)c2c[c]cnn2)c1 + [H] | 112.1 |
| C-H | COC(=O)c1cccc(NC(=O)c2cc[c]nn2)c1 + [H] | 109.7 |
| N-H | COC(=O)c1cccc([N]C(=O)c2cccnn2)c1 + [H] | 107.9 |
| C-C | CO[C]=O + O=C(Nc1c[c]ccc1)c1cccnn1 | 107.8 |
| C-C | COC(=O)c1cccc(N[C]=O)c1 + [c]1cccnn1 | 102.4 |
| C-O | C[O] + O=[C]c1cccc(NC(=O)c2cccnn2)c1 | 100.8 |
| C-N | COC(=O)c1cccc([NH])c1 + O=[C]c1cccnn1 | 92.8 |
| C-O | [CH3] + [O]C(=O)c1cccc(NC(=O)c2cccnn2)c1 | 87.8 |

## CC(=O)OC(N)C(=O)NCC1CC1

| bond | radicals formed | bond dissociation enthalpy (kcal/mol) |
| --- | --- | --- |
| N-H | CC(=O)OC(N)C(=O)[N]CC1CC1 + [H] | 110.9 |
| C-H | CC(=O)OC(N)C(=O)NCC1[CH]C1 + [H] | 109.3 |
| C-H | CC(=O)OC(N)C(=O)NC[C]1CC1 + [H] | 107.1 |
| N-H | CC(=O)OC([NH])C(=O)NCC1CC1 + [H] | 103.9 |
| C-N | CC(=O)OC(N)[C]=O + [NH]CC1CC1 | 101.1 |
| C-H | [CH2]C(=O)OC(N)C(=O)NCC1CC1 + [H] | 98.8 |
| C-O | C[C]=O + NC([O])C(=O)NCC1CC1 | 97.5 |
| C-N | CC(=O)OC(N)C([NH])=O + [CH2]C1CC1 | 97.1 |
| C-C | [CH3] + NC(O[C]=O)C(=O)NCC1CC1 | 94.9 |
| C-H | CC(=O)O[C](N)C(=O)NCC1CC1 + [H] | 92.4 |
| C-H | CC(=O)OC(N)C(=O)N[CH]C1CC1 + [H] | 92.1 |
| C-C | [CH2]NC(=O)C(N)OC(C)=O + [CH]1CC1 | 91.8 |
| C-N | CC(=O)O[CH]C(=O)NCC1CC1 + [NH2] | 85.9 |
| C-C | CC(=O)O[CH]N + O=[C]NCC1CC1 | 85.2 |
| C-O | CC([O])=O + N[CH]C(=O)NCC1CC1 | 76.5 |

## CS(=O)(=O)CC=NCC(F)(F)F

| bond | radicals formed | bond dissociation enthalpy (kcal/mol) |
| --- | --- | --- |
| C-F | CS(=O)(=O)CC=NC[C](F)F + [F] | 127.5 |
| C-H | [CH2]S(=O)(=O)CC=NCC(F)(F)F + [H] | 104.8 |
| C-H | CS(=O)(=O)C[C]=NCC(F)(F)F + [H] | 99.5 |
| C-C | [CH2]S(C)(=O)=O + [CH]=NCC(F)(F)F | 94.3 |
| C-H | CS(=O)(=O)[CH]C=NCC(F)(F)F + [H] | 93.8 |
| C-H | CS(=O)(=O)CC=N[CH]C(F)(F)F + [H] | 90.6 |
| C-C | [CH2]N=CCS(C)(=O)=O + F[C](F)F | 86.5 |
| C-N | CS(=O)(=O)CC=[N] + [CH2]C(F)(F)F | 77.9 |
| C-S | [CH3] + O=[S](=O)CC=NCC(F)(F)F | 74.1 |
| C-S | C[S](=O)=O + [CH2]C=NCC(F)(F)F | 61.0 |

## CS(=O)(=O)C(O)CC=O

| bond | radicals formed | bond dissociation enthalpy (kcal/mol) |
| --- | --- | --- |
| O-H | CS(=O)(=O)C([O])CC=O + [H] | 108.8 |
| C-H | [CH2]S(=O)(=O)C(O)CC=O + [H] | 104.7 |
| C-O | CS(=O)(=O)[CH]CC=O + [OH] | 96.3 |
| C-H | CS(=O)(=O)[C](O)CC=O + [H] | 92.1 |
| C-H | CS(=O)(=O)C(O)[CH]C=O + [H] | 92.0 |
| C-H | CS(=O)(=O)C(O)C[C]=O + [H] | 91.3 |
| C-C | [CH2]C(O)S(C)(=O)=O + [CH]=O | 82.7 |
| C-C | CS(=O)(=O)[CH]O + [CH2]C=O | 78.7 |
| C-S | [CH3] + O=CCC(O)[S](=O)=O | 71.6 |
| C-S | C[S](=O)=O + O=CC[CH]O | 67.1 |

## COC1CCCC1c1ccccc1

| bond | radicals formed | bond dissociation enthalpy (kcal/mol) |
| --- | --- | --- |
| C-H | COC1CCCC1c1cc[c]cc1 + [H] | 113.0 |
| C-H | COC1CCCC1c1[c]cccc1 + [H] | 112.6 |
| C-H | COC1CCCC1c1c[c]ccc1 + [H] | 112.4 |
| C-C | COC1[CH]CCC1 + [c]1ccccc1 | 101.0 |
| C-H | COC1[CH]CCC1c1ccccc1 + [H] | 97.8 |
| C-H | COC1C[CH]CC1c1ccccc1 + [H] | 97.1 |
| C-H | COC1CC[CH]C1c1ccccc1 + [H] | 97.0 |
| C-H | [CH2]OC1CCCC1c1ccccc1 + [H] | 96.8 |
| C-H | CO[C]1CCCC1c1ccccc1 + [H] | 94.1 |
| C-H | COC1CCC[C]1c1ccccc1 + [H] | 85.2 |
| C-O | C[O] + [CH]1CCCC1c1ccccc1 | 84.4 |
| C-O | [CH3] + [O]C1CCCC1c1ccccc1 | 83.1 |

## CC(=O)NC1CCCC1c1ccccc1

| bond | radicals formed | bond dissociation enthalpy (kcal/mol) |
| --- | --- | --- |
| C-H | CC(=O)NC1CCCC1c1cc[c]cc1 + [H] | 112.9 |
| C-H | CC(=O)NC1CCCC1c1c[c]ccc1 + [H] | 112.4 |
| C-H | CC(=O)NC1CCCC1c1[c]cccc1 + [H] | 111.5 |
| N-H | CC(=O)[N]C1CCCC1c1ccccc1 + [H] | 105.7 |
| C-C | CC(=O)NC1[CH]CCC1 + [c]1ccccc1 | 100.6 |
| C-H | [CH2]C(=O)NC1CCCC1c1ccccc1 + [H] | 98.4 |
| C-H | CC(=O)NC1[CH]CCC1c1ccccc1 + [H] | 97.4 |
| C-N | C[C]=O + [NH]C1CCCC1c1ccccc1 | 96.6 |
| C-H | CC(=O)NC1CC[CH]C1c1ccccc1 + [H] | 96.2 |
| C-H | CC(=O)NC1C[CH]CC1c1ccccc1 + [H] | 96.0 |
| C-N | CC([NH])=O + [CH]1CCCC1c1ccccc1 | 94.3 |
| C-H | CC(=O)N[C]1CCCC1c1ccccc1 + [H] | 91.3 |
| C-C | [CH3] + O=[C]NC1CCCC1c1ccccc1 | 88.8 |
| C-H | CC(=O)NC1CCC[C]1c1ccccc1 + [H] | 84.3 |